Distorted molecules: calculated positions (Å) and forces (eV/Å, ±0.009); atoms in the order of the SMILES, hydrogens last

CCCO/C=C\Cc1ccccc1

Energy above the relaxed shape: 3.16 eV

29
positions, forces
C 0.79 2.95 -2.33 -1.37 -1.34 -2.46
C 1.05 3.49 -0.98 -1.45 3.70 -0.59
C 0.12 3.14 0.08 -6.40 -1.76 -5.57
O -0.07 1.72 0.18 -1.13 1.38 -0.95
C 1.01 1.24 0.72 1.55 -7.75 -0.64
C 1.41 -0.11 0.60 -6.01 3.68 -4.77
C 0.65 -1.10 -0.42 0.40 3.58 1.52
C -0.23 -2.00 0.29 -0.92 -2.89 1.45
C -1.39 -1.50 0.96 0.42 -3.39 -0.19
C -2.28 -2.45 1.56 2.71 1.63 -1.81
C -2.03 -3.82 1.48 -0.54 2.04 0.83
C -0.91 -4.28 0.90 3.31 0.47 -1.71
C 0.09 -3.41 0.29 -8.97 3.75 4.79
H 0.84 1.83 -2.39 -0.39 1.01 0.36
H 1.56 3.25 -3.06 -0.16 0.29 0.40
H -0.22 3.30 -2.77 1.47 -0.64 0.85
H 1.01 4.63 -1.05 0.19 -1.35 0.18
H 1.97 3.26 -0.66 3.63 -0.81 0.87
H 0.14 3.54 0.97 1.24 2.11 4.75
H -0.98 3.46 -0.27 2.16 -0.47 0.52
H 1.41 1.69 1.51 1.76 2.51 2.78
H 2.13 -0.52 1.09 3.97 -1.76 2.94
H 0.04 -0.54 -1.11 0.13 0.48 -0.16
H 1.35 -1.63 -0.96 1.65 -1.13 -1.17
H -1.55 -0.45 0.95 -0.33 0.77 0.16
H -3.10 -2.07 2.05 -1.72 0.49 0.99
H -2.69 -4.40 2.05 -0.82 -1.30 0.33
H -0.72 -5.33 0.89 0.11 -0.68 0.00
H 0.79 -3.78 -0.23 5.53 -2.62 -3.68

C=C[C@@H](S/C=C\N(C)C)C(C)=O

Energy above the relaxed shape: 1.88 eV

27
positions, forces
C 1.97 -2.50 2.73 0.85 2.84 -0.42
C 1.64 -1.57 1.88 -1.63 -0.35 -3.23
C 0.54 -1.80 0.81 -0.73 -1.42 1.32
S -0.96 -0.75 1.13 0.22 0.27 0.19
C -0.23 0.87 1.37 -1.40 -2.31 -1.87
C -0.29 1.90 0.53 0.27 3.45 0.21
N -0.79 2.21 -0.73 -1.21 -2.96 -0.26
C -1.19 3.52 -1.08 -2.44 -0.32 -0.58
C -1.63 1.24 -1.43 2.27 -5.04 2.43
C 0.93 -1.48 -0.58 1.05 -0.51 0.70
C 0.33 -2.25 -1.65 -1.59 -1.86 -1.05
O 1.79 -0.69 -0.80 1.06 1.45 -0.31
H 1.43 -3.31 2.87 -2.26 -3.79 0.51
H 2.70 -2.24 3.39 2.01 0.09 1.74
H 2.23 -0.70 1.70 0.20 0.62 0.20
H 0.13 -2.90 0.78 0.71 1.99 0.59
H 0.27 0.94 2.27 0.87 0.54 1.44
H 0.13 2.83 1.00 -0.28 -0.96 -0.71
H -0.54 4.12 -0.59 1.67 2.50 1.08
H -1.16 3.64 -2.17 0.31 0.03 0.22
H -2.26 3.76 -0.79 0.91 -0.21 -0.05
H -0.95 0.21 -1.49 -1.77 2.47 0.27
H -1.72 1.45 -2.44 -0.70 0.99 -1.46
H -2.57 0.84 -0.89 1.28 1.27 -0.89
H 0.44 -1.84 -2.60 0.94 0.76 -1.15
H 0.62 -3.32 -1.72 0.21 0.64 0.44
H -0.74 -2.28 -1.59 -0.81 -0.17 0.67

O=C/C=C/C=C\C=C\c1ccc(Cl)cc1

Energy above the relaxed shape: 1.77 eV

26
positions, forces
O 4.31 2.43 4.36 -3.14 -2.46 -3.51
C 3.46 1.90 3.49 1.02 5.30 7.17
C 3.81 1.31 2.33 2.67 -2.34 -2.08
C 2.91 0.78 1.53 -3.56 -0.30 -1.96
C 3.14 0.06 0.28 -1.09 -0.04 -0.03
C 2.10 -0.38 -0.56 5.40 -0.95 -0.78
C 0.75 -0.23 -0.46 -1.16 1.71 3.09
C -0.09 -0.73 -1.32 -2.38 -3.25 -3.53
C -1.56 -0.68 -1.23 -2.25 -1.55 -2.71
C -2.34 -0.05 -0.28 1.38 0.63 -0.05
C -3.70 0.08 -0.32 -1.33 -0.33 -0.06
C -4.45 -0.56 -1.33 0.83 -0.56 0.21
Cl -6.17 -0.58 -1.32 0.11 0.24 0.07
C -3.78 -1.33 -2.29 1.79 1.44 1.33
C -2.37 -1.34 -2.28 1.16 0.28 0.93
H 2.34 2.14 3.75 1.73 -0.87 -0.79
H 4.83 1.00 2.06 0.14 0.78 0.60
H 1.84 1.01 1.80 0.91 -0.41 -0.34
H 4.21 -0.09 0.05 -0.81 -0.22 -0.24
H 2.42 -1.00 -1.49 -0.32 1.15 1.48
H 0.28 0.25 0.41 0.53 0.11 -0.32
H 0.28 -1.44 -2.17 -0.53 1.68 1.48
H -1.74 0.46 0.45 -0.25 0.46 0.91
H -4.24 0.61 0.46 0.20 -0.04 -0.20
H -4.30 -1.82 -3.05 -0.72 -0.74 -0.99
H -1.83 -1.91 -3.05 -0.33 0.30 0.32

CS(=O)(=O)OCCCCc1ccccc1

Energy above the relaxed shape: 0.55 eV

31
positions, forces
C -2.43 -2.52 -3.04 -0.01 0.03 -0.02
S -0.95 -1.61 -2.80 -0.03 0.05 -0.01
O 0.07 -2.13 -3.65 0.03 -0.01 -0.01
O -1.22 -0.21 -2.83 0.00 -0.03 0.01
O -0.67 -2.06 -1.32 0.02 0.00 0.03
C 0.53 -1.48 -0.72 -0.01 0.00 0.03
C 0.36 -1.52 0.78 -0.01 -0.02 -0.02
C -0.89 -0.80 1.28 0.01 0.00 -0.01
C -1.02 0.64 0.80 0.00 -0.01 -0.01
C 0.18 1.49 1.13 0.03 0.02 0.02
C 0.94 2.07 0.11 0.08 0.08 -0.19
C 2.07 2.83 0.41 1.99 1.51 -2.76
C 2.45 3.03 1.73 0.19 0.13 -0.14
C 1.69 2.47 2.75 -0.08 -0.04 -0.05
C 0.57 1.70 2.45 0.03 0.01 0.04
H -3.17 -2.16 -2.33 0.00 0.00 0.00
H -2.75 -2.31 -4.06 0.00 0.00 0.01
H -2.22 -3.57 -2.91 0.00 -0.03 0.00
H 0.63 -0.46 -1.08 0.00 0.00 -0.01
H 1.38 -2.07 -1.05 0.00 0.00 -0.01
H 0.35 -2.56 1.11 0.00 0.01 0.00
H 1.26 -1.06 1.20 0.01 0.00 0.00
H -0.87 -0.83 2.37 0.00 0.00 0.00
H -1.77 -1.36 0.97 0.00 0.01 0.00
H -1.91 1.08 1.27 0.00 0.00 0.00
H -1.20 0.67 -0.27 0.00 -0.01 0.01
H 0.65 1.93 -0.92 -0.01 -0.01 -0.01
H 2.76 3.36 -0.55 -2.23 -1.69 3.10
H 3.32 3.63 1.96 -0.02 -0.01 0.01
H 1.97 2.63 3.78 0.02 0.00 0.00
H -0.01 1.27 3.25 0.00 0.00 0.00